## Geometry, calculated (isolated molecules, Å, at the energy minimum)

### CN(C)CSC(=O)Cc1ccc(Cl)cc1, C11H14ClNOS

Rotational constants (GHz): 0.766, 0.255, 0.224

29
C11H14ClNOS
C -3.167 0.250 0.744
H 1.001 -2.159 -3.342
C 1.353 0.118 1.429
H -3.976 -0.441 0.560
H 1.937 -3.184 -2.250
C -1.003 0.754 1.705
H -2.285 3.458 0.086
H 3.218 -0.433 -0.302
H 0.053 -0.613 2.978
H 0.344 0.046 -1.355
S 1.459 -1.551 0.840
C -1.096 2.051 1.200
Cl -4.630 2.041 -0.648
H 3.262 -2.199 -0.572
C 0.239 0.316 2.440
H 0.398 -2.481 -1.706
H -0.284 2.746 1.365
C -2.210 2.454 0.476
H 1.850 0.931 -1.665
C -3.238 1.546 0.255
C 1.301 -2.303 -2.306
H 0.566 1.081 3.142
H 0.954 0.206 -3.013
N 2.040 -1.138 -1.859
C 1.252 0.077 -1.974
H -1.979 -1.152 1.841
C -2.044 -0.139 1.466
C 2.637 -1.310 -0.578
O 2.049 1.025 1.042

### Brc1ccc2ccc(C3CC3)cc2n1, C12H10BrN

Rotational constants (GHz): 1.150, 0.240, 0.201

24
C12H10BrN
C 0.342 0.598 -0.089
N -1.553 1.530 -1.192
C -2.990 -0.859 -0.867
C -1.666 -0.765 -0.378
C -1.003 -1.824 0.281
C -0.978 0.458 -0.562
H 2.738 -1.222 1.539
H -3.543 -1.780 -0.740
C 2.365 -0.328 1.062
C -3.556 0.215 -1.495
C -2.766 1.383 -1.620
C 0.283 -1.663 0.730
H 0.825 1.553 -0.252
H 3.047 0.993 -0.580
C 3.387 0.495 0.316
H -4.561 0.194 -1.885
Br -3.556 2.874 -2.493
H 0.784 -2.481 1.231
H 2.167 1.804 1.624
H 3.516 0.933 2.488
C 2.864 0.979 1.629
H 4.397 0.117 0.276
H -1.522 -2.763 0.424
C 0.979 -0.442 0.552

### COc1nn[nH]c1N, C3H6N4O

Rotational constants (GHz): 3.509, 1.952, 1.273

14
C3H6N4O
N 0.615 -0.979 -1.939
H -1.398 -1.714 1.588
N 0.474 0.232 -1.438
N -0.449 -1.929 1.319
C -0.068 -1.212 0.174
H 0.152 -1.717 2.103
H 0.325 -2.824 -1.142
N 0.292 -1.833 -0.975
H -0.219 3.158 0.830
C 0.061 0.119 -0.160
H -0.653 2.562 -0.796
H 1.040 2.549 -0.279
O -0.183 1.155 0.657
C 0.011 2.435 0.057

### O=S(=O)(Nc1nccs1)[C@H]1CCN[C@]1(O)SCCO, C9H15N3O4S3

Rotational constants (GHz): 0.465, 0.234, 0.206

34
C9H15N3O4S3
C 0.646 -0.004 -1.099
S 0.261 -1.730 -1.234
O 1.465 -2.371 -1.654
O -1.680 0.690 -0.633
H -3.664 -3.652 3.023
H -4.178 -1.563 1.472
H 2.025 0.056 1.460
H 0.603 2.753 -2.911
C -1.153 -2.434 0.957
C -3.004 -3.168 2.325
C -3.245 -2.098 1.528
O -0.963 -1.919 -1.929
C 2.374 2.187 1.508
S -0.202 0.995 1.469
H -1.958 -0.156 -0.218
C -0.337 0.936 -0.359
H 1.820 0.719 -2.766
S -1.388 -3.714 2.095
C 1.563 0.954 1.873
C 0.769 0.603 -2.517
H -0.950 1.895 -2.825
O 2.619 2.293 0.125
N 0.030 2.203 -0.961
H 1.549 0.839 2.959
H 0.301 -0.027 -3.269
H 1.612 0.020 -0.599
N -2.186 -1.677 0.756
H 1.756 2.448 -0.304
H -0.652 2.901 -0.688
C 0.056 1.958 -2.411
H 1.868 3.077 1.893
N 0.076 -2.251 0.342
H 0.820 -2.881 0.601
H 3.348 2.116 1.993

### CC(C)[C@H]1CCc2ccc(OCc3ccc4ncccc4c3)cc21, C22H23NO

Rotational constants (GHz): 0.351, 0.194, 0.146

47
C22H23NO
C 3.974 0.418 0.039
H 1.080 -3.848 -2.142
H 1.388 4.293 0.238
C -0.654 -2.862 1.588
H -1.596 -1.972 -2.067
C 0.974 -2.808 -1.838
H 3.551 2.997 1.332
H -2.500 3.067 -0.290
H -1.283 3.864 -1.294
C -4.036 -1.803 2.066
H -5.484 -1.098 0.621
C -3.612 -1.611 -0.283
C 3.007 1.412 -0.063
H 0.536 -0.341 -1.597
H -0.247 0.311 0.939
C -0.848 1.219 0.906
C -4.478 -1.464 0.767
H -1.163 3.930 0.466
H 0.932 2.829 -1.605
H -3.907 -1.364 -1.295
H 4.933 0.620 0.499
H 1.273 -3.327 0.805
H 0.675 -2.228 -2.716
H -0.614 1.812 1.791
H 4.412 -1.662 -0.338
N -2.834 -2.255 2.344
O 2.273 -2.436 -1.411
H -0.411 -3.088 2.617
C -1.963 -2.400 1.306
C 2.459 -1.137 -1.018
H -4.712 -1.693 2.905
H -1.898 0.929 0.976
C -2.307 -2.092 -0.033
C 0.267 -2.998 0.584
C -1.333 -2.240 -1.049
C 1.559 3.233 0.420
C 1.500 -0.138 -1.158
H -0.943 1.396 -1.214
C 3.694 -0.859 -0.429
H 3.580 3.457 -0.366
C 3.050 2.853 0.375
C -0.068 -2.679 -0.755
C 1.784 1.127 -0.654
C -1.437 3.293 -0.377
C 0.873 2.332 -0.629
C -0.607 2.014 -0.374
H 1.164 2.996 1.409

### OC(O)(CC(F)(F)F)c1ccc(Cl)cc1, C9H8ClF3O2

Rotational constants (GHz): 1.476, 0.214, 0.209

23
C9H8ClF3O2
C 1.488 0.646 -0.908
H -0.071 0.914 1.950
H -2.030 0.095 -1.460
H 3.500 0.569 -1.672
C 0.374 -1.476 -0.701
C -0.916 0.381 1.520
H 1.520 -3.201 -1.293
C -0.882 0.584 0.001
H -0.810 -0.677 1.751
F -3.212 0.062 2.035
H -0.505 -2.050 -0.440
C 2.622 0.005 -1.395
Cl 4.029 -2.177 -2.129
H 1.477 1.720 -0.806
F -1.949 0.916 3.546
C -2.164 0.857 2.226
C 1.502 -2.127 -1.182
F -2.533 2.097 1.841
O -0.804 1.939 -0.348
C 0.358 -0.089 -0.562
O -2.058 0.000 -0.503
C 2.619 -1.376 -1.526
H -1.551 2.387 0.058